Effects of one substituent (computed, isolated molecules, 298.15 K, ±2 kJ/mol)

**Bond dissociation enthalpy**

substituent,molecule,product,bond dissociation enthalpy (kJ/mol)
benzyl,NC(CBr)CCc1ccccc1,NC([CH]Br)CCc1ccccc1 + [H],412.5
aminomethyl,NCCC(N)CBr,NCCC(N)[CH]Br + [H],412.6
isopropyl,CC(C)CC(N)CBr,CC(C)CC(N)[CH]Br + [H],413.2
tert-butyl,CC(C)(C)CC(N)CBr,CC(C)(C)CC(N)[CH]Br + [H],413.3
methylthio,CSCC(N)CBr,CSCC(N)[CH]Br + [H],415.1
phenyl,NC(CBr)Cc1ccccc1,NC([CH]Br)Cc1ccccc1 + [H],415.3
cyclopropyl,NC(CBr)CC1CC1,NC([CH]Br)CC1CC1 + [H],415.6
dimethylamino,CN(C)CC(N)CBr,CN(C)CC(N)[CH]Br + [H],415.8
methoxy,COCC(N)CBr,COCC(N)[CH]Br + [H],415.9
acetyl,CC(=O)CC(N)CBr,CC(=O)CC(N)[CH]Br + [H],416.0
formyl,NC(CBr)CC=O,NC([CH]Br)CC=O + [H],416.4
trifluoromethyl,NC(CBr)CC(F)(F)F,NC([CH]Br)CC(F)(F)F + [H],416.5
H,CC(N)CBr,CC(N)[CH]Br + [H],416.6
nitro,NC(CBr)C[N+](=O)[O-],NC([CH]Br)C[N+](=O)[O-] + [H],416.6
ethynyl,C#CCC(N)CBr,C#CCC(N)[CH]Br + [H],416.7
cyano,N#CCC(N)CBr,N#CCC(N)[CH]Br + [H],416.9
methyl,CCC(N)CBr,CCC(N)[CH]Br + [H],417.0
methylsulfonyl,CS(=O)(=O)CC(N)CBr,CS(=O)(=O)CC(N)[CH]Br + [H],417.0
acetoxy,CC(=O)OCC(N)CBr,CC(=O)OCC(N)[CH]Br + [H],417.3
carboxy,NC(CBr)CC(=O)O,NC([CH]Br)CC(=O)O + [H],417.8

**Deprotonation enthalpy**

substituent,molecule,product,deprotonation enthalpy (kJ/mol)
phosphono,O=C(O)Cc1cccc(P(=O)(O)O)c1,O=C(O)[CH-]c1cccc(P(=O)(O)O)c1,1427.2
dimethylphosphoryl,CP(C)(=O)c1cccc(CC(=O)O)c1,CP(C)(=O)c1cccc([CH-]C(=O)O)c1,1428.2
trifluoromethyl,O=C(O)Cc1cccc(C(F)(F)F)c1,O=C(O)[CH-]c1cccc(C(F)(F)F)c1,1429.3
dimethoxyphosphoryl,COP(=O)(OC)c1cccc(CC(=O)O)c1,COP(=O)(OC)c1cccc([CH-]C(=O)O)c1,1430.9
chloromethyl,O=C(O)Cc1cccc(CCl)c1,O=C(O)[CH-]c1cccc(CCl)c1,1445.1
azido,[N-]=[N+]=Nc1cccc(CC(=O)O)c1,[N-]=[N+]=Nc1cccc([CH-]C(=O)O)c1,1447.2
hydroperoxy,O=C(O)Cc1cccc(OO)c1,O=C(O)[CH-]c1cccc(OO)c1,1447.4
ethynyl,C#Cc1cccc(CC(=O)O)c1,C#Cc1cccc([CH-]C(=O)O)c1,1448.8

**Proton affinity**

substituent,molecule,product,proton affinity (kJ/mol)
ethynyl,C#CCOC(=O)OC[SiH3],C#CCOC(=[OH+])OC[SiH3],833.1
H,COC(=O)OC[SiH3],COC(=[OH+])OC[SiH3],833.4
propynyl,CC#CCOC(=O)OC[SiH3],CC#CCOC(=[OH+])OC[SiH3],848.9
4-methylphenyl,Cc1ccc(COC(=O)OC[SiH3])cc1,Cc1ccc(COC(=[OH+])OC[SiH3])cc1,860.1
2-hydroxyethyl,O=C(OC[SiH3])OCCCO,OCCCOC(=[OH+])OC[SiH3],876.7
carboxymethyl,O=C(O)CCOC(=O)OC[SiH3],O=C(O)CCOC(=[OH+])OC[SiH3],878.4